## Computed bonds broken and formed (gas phase, 298.15 K, bond dissociation enthalpies in kJ/mol, machine-learned potential, ±2 kJ/mol)

O=NC(CCF)c1ccccc1 + ClCl → O=NC(Cl)(CCF)c1ccccc1 + Cl; broken C-H in O=NC(CCF)c1ccccc1 276, Cl-Cl in ClCl 242; formed C-Cl in O=NC(Cl)(CCF)c1ccccc1 199, H-Cl in Cl 431; ΔH 518 - 630 = -112 kJ/mol